**Reaction energies, computed (isolated molecules, 298.15 K, machine-learned potential, ±3 kJ/mol)**

| reaction | type | ΔH (kJ/mol) |
| --- | --- | --- |
| CP(C)CCCCCN ⇌ CP(C)C1CCC1CN + [H][H] | reverse of the opening of the four-membered ring with hydrogen | 130.9 |
| CP(C)C1(Cl)CCC1CN + Cl ⇌ CP(C)C1CCC1CN + ClCl | reverse of the chlorination of a saturated carbon | 137.2 |
| CCC(CN)CP(C)C ⇌ CP(C)C1CCC1CN + [H][H] | reverse of the opening of the four-membered ring with hydrogen | 132.6 |
| CC1CCC1P(C)C + CN ⇌ CP(C)C1CCC1CN + C | reverse of the exchange of groups with methane | -19.5 |
| CP(C)C1CC(Cl)C1CN + Cl ⇌ CP(C)C1CCC1CN + ClCl | reverse of the chlorination of a saturated carbon | 136.9 |
| CN1CC1Cl + Cl ⇌ CN1CC1 + ClCl | reverse of the chlorination of a saturated carbon | 123.8 |
| ClCN1CC1 + Cl ⇌ CN1CC1 + ClCl | reverse of the chlorination of a saturated carbon | 134.2 |
| C#N + CC(C)CS(C)(=O)=O ⇌ CC(C#N)CS(C)(=O)=O + C | reverse of the exchange of groups with methane | -33.6 |
| CS(=O)(=O)CC(C#N)CCl + Cl ⇌ CC(C#N)CS(C)(=O)=O + ClCl | reverse of the chlorination of a saturated carbon | 107.2 |
| CCC#N + CCS(C)(=O)=O ⇌ CC(C#N)CS(C)(=O)=O + C | reverse of the exchange of groups with methane | -6.5 |
| CC(CS(C)(=O)=O)C(N)=O ⇌ CC(C#N)CS(C)(=O)=O + O | reverse of the addition of water to the C≡N bond | 85.9 |
| CC(Cl)(C#N)CS(C)(=O)=O + Cl ⇌ CC(C#N)CS(C)(=O)=O + ClCl | reverse of the chlorination of a saturated carbon | 99.1 |
| CCCCOC(C)=S ⇌ CC(=S)OCC1CC1 + [H][H] | reverse of the opening of the three-membered ring with hydrogen | 151.9 |
| CC(=S)OC(Cl)C1CC1 + Cl ⇌ CC(=S)OCC1CC1 + ClCl | reverse of the chlorination of a saturated carbon | 125.4 |
| CC1CC1 + COC(C)=S ⇌ CC(=S)OCC1CC1 + C | reverse of the exchange of groups with methane | -23.5 |
| CC(=S)OCC(C)C ⇌ CC(=S)OCC1CC1 + [H][H] | reverse of the opening of the three-membered ring with hydrogen | 159.2 |
| CC(=S)OCC1CC1Cl + Cl ⇌ CC(=S)OCC1CC1 + ClCl | reverse of the chlorination of a saturated carbon | 114.1 |
| CCC1CCC1 + O=COO ⇌ O=C(CC1CCC1)OO + C | reverse of the exchange of groups with methane | -46.4 |
| O=C(CC1(Cl)CCC1)OO + Cl ⇌ O=C(CC1CCC1)OO + ClCl | reverse of the chlorination of a saturated carbon | 132.9 |
| O=C(CC1CCC1Cl)OO + Cl ⇌ O=C(CC1CCC1)OO + ClCl | reverse of the chlorination of a saturated carbon | 133.9 |
| O=C(O)CC1CCC1 + CS(C)=O ⇌ O=C(CC1CCC1)OO + CSC | reverse of the oxidation of dimethyl sulfide by the hydroperoxide | 198.8 |
| CCCCCC(=O)OO ⇌ O=C(CC1CCC1)OO + [H][H] | reverse of the opening of the four-membered ring with hydrogen | 140.9 |
| CCC(C)CC(=O)OO ⇌ O=C(CC1CCC1)OO + [H][H] | reverse of the opening of the four-membered ring with hydrogen | 147.8 |
| CC(=O)OO + CC1CCC1 ⇌ O=C(CC1CCC1)OO + C | reverse of the exchange of groups with methane | -11.7 |
| O=C(O)CC1CCC1 + O ⇌ O=C(CC1CCC1)OO + [H][H] | reverse of the reduction of the hydroperoxide with hydrogen | 326.4 |
| ClCc1ccnc(Br)c1 + Cl ⇌ Cc1ccnc(Br)c1 + ClCl | reverse of the chlorination of a saturated carbon | 106.2 |
| Cc1ccnc(Cl)c1 + Br ⇌ Cc1ccnc(Br)c1 + Cl | reverse of the exchange of bromine for chlorine | -2.3 |
| Cc1cc(Br)ncc1[N+](=O)[O-] + O ⇌ Cc1ccnc(Br)c1 + O[N+](=O)[O-] | reverse of the nitration of the aromatic ring with nitric acid | 108.0 |
| Cc1cc(Br)ncc1Cl + Cl ⇌ Cc1ccnc(Br)c1 + ClCl | reverse of the chlorination of the aromatic ring | 120.4 |
| Cc1ccnc(Br)c1[N+](=O)[O-] + O ⇌ Cc1ccnc(Br)c1 + O[N+](=O)[O-] | reverse of the nitration of the aromatic ring with nitric acid | 93.6 |
| Cc1ccnc(Br)c1Cl + Cl ⇌ Cc1ccnc(Br)c1 + ClCl | reverse of the chlorination of the aromatic ring | 113.9 |
| O=[N+]([O-])c1cc2c(nn1)OCN2 + O ⇌ c1cc2c(nn1)OCN2 + O[N+](=O)[O-] | reverse of the nitration of the aromatic ring with nitric acid | 112.0 |
| Clc1cnnc2c1NCO2 + Cl ⇌ c1cc2c(nn1)OCN2 + ClCl | reverse of the chlorination of the aromatic ring | 119.6 |
| Clc1cc2c(nn1)OCN2 + Cl ⇌ c1cc2c(nn1)OCN2 + ClCl | reverse of the chlorination of the aromatic ring | 121.8 |
| ClC1Nc2ccnnc2O1 + Cl ⇌ c1cc2c(nn1)OCN2 + ClCl | reverse of the chlorination of a saturated carbon | 145.6 |
| O=[N+]([O-])c1cnnc2c1NCO2 + O ⇌ c1cc2c(nn1)OCN2 + O[N+](=O)[O-] | reverse of the nitration of the aromatic ring with nitric acid | 128.4 |
| C=CCC(=O)OC + Cl ⇌ COC(=O)CCCCl | reverse of the loss of hydrogen chloride | -69.3 |
| COC(=O)C(Cl)CCCl + Cl ⇌ COC(=O)CCCCl + ClCl | reverse of the chlorination of a saturated carbon | 108.0 |
| CCCC(=O)OC + CCl ⇌ COC(=O)CCCCl + C | reverse of the exchange of groups with methane | -22.6 |
| COC(=O)CCCO + Cl ⇌ COC(=O)CCCCl + O | reverse of the exchange of chlorine for hydroxyl | -24.9 |
| CO + O=C(O)CCCCl ⇌ COC(=O)CCCCl + O | reverse of the hydrolysis of the C(=O)-O bond | -20.6 |
| CCCCCl + COC=O ⇌ COC(=O)CCCCl + C | reverse of the exchange of groups with methane | -43.6 |
| COC(=O)CCC(Cl)Cl + Cl ⇌ COC(=O)CCCCl + ClCl | reverse of the chlorination of a saturated carbon | 114.7 |